Vibrations, calculated (gas phase, harmonic):

O[C@@H]1CCC[C@H]2CC[C@@H](OC(F)(F)F)C[C@@H]2C1, C12H19F3O2:

Vibrational wavenumbers, cm⁻¹: 22, 43, 51, 88, 115, 162, 181, 201, 227, 285, 289, 297, 313, 338, 356, 398, 407, 436, 454, 464, 493, 507, 538, 580, 592, 633, 664, 726, 790, 808, 830, 853, 865, 878, 896, 942, 958, 971, 979, 1023, 1032, 1050, 1076, 1085, 1091, 1099, 1116, 1127, 1141, 1149, 1174, 1179, 1192, 1208, 1247, 1259, 1270, 1277, 1283, 1290, 1318, 1331, 1334, 1341, 1354, 1367, 1374, 1380, 1388, 1392, 1400, 1404, 1408, 1419, 1430, 1450, 1478, 1487, 1490, 1493, 1498, 1502, 1509, 2975, 2979, 3010, 3016, 3027, 3028, 3030, 3031, 3033, 3036, 3061, 3067, 3076, 3079, 3086, 3088, 3090, 3097, 3838
Zero-point energy: 193.3 kcal/mol
Entropy at 298.15 K (vibrations below 60 cm^-1 counted as 60): 520.0 J/(mol K)
Rotational constants (GHz): 0.769, 0.259, 0.226

O[C@@H]1CCC[C@H]2COC[C@@H]21, C8H14O2:

Vibrational wavenumbers, cm⁻¹: 105, 138, 165, 230, 249, 272, 331, 372, 395, 448, 540, 569, 662, 708, 810, 853, 868, 901, 926, 928, 980, 1007, 1020, 1059, 1083, 1101, 1107, 1132, 1141, 1169, 1177, 1209, 1227, 1233, 1265, 1287, 1315, 1323, 1338, 1353, 1370, 1374, 1378, 1399, 1416, 1432, 1448, 1486, 1492, 1502, 1529, 1538, 2998, 3000, 3011, 3015, 3025, 3041, 3044, 3046, 3064, 3074, 3089, 3090, 3097, 3847
Zero-point energy: 135.5 kcal/mol
Entropy at 298.15 K (vibrations below 60 cm^-1 counted as 60): 384.6 J/(mol K)
Rotational constants (GHz): 2.139, 1.222, 0.900

O[C@@H]1CCC[C@H]2COC[C@H]21, C8H14O2:

Vibrational wavenumbers, cm⁻¹: 86, 133, 162, 260, 263, 281, 337, 361, 420, 451, 497, 589, 646, 730, 826, 865, 891, 892, 921, 926, 984, 993, 1024, 1048, 1073, 1096, 1105, 1122, 1131, 1156, 1202, 1210, 1221, 1237, 1261, 1291, 1293, 1336, 1342, 1349, 1364, 1374, 1380, 1393, 1405, 1415, 1455, 1490, 1496, 1505, 1527, 1538, 2989, 3009, 3023, 3024, 3027, 3032, 3042, 3068, 3070, 3071, 3076, 3087, 3120, 3839
Zero-point energy: 135.6 kcal/mol
Entropy at 298.15 K (vibrations below 60 cm^-1 counted as 60): 385.0 J/(mol K)
Rotational constants (GHz): 1.723, 1.474, 0.938

O[C@@H]1CCCC[C@@H](CC[C@@]23CCCC[C@@H]2CCC3)N1, C17H31NO:

Vibrational wavenumbers, cm⁻¹: 21, 39, 56, 97, 102, 108, 128, 153, 181, 199, 212, 280, 290, 304, 321, 324, 336, 354, 372, 378, 398, 419, 440, 467, 506, 510, 535, 586, 608, 674, 686, 703, 733, 769, 778, 796, 818, 831, 852, 869, 876, 892, 896, 914, 924, 948, 955, 972, 980, 989, 1002, 1009, 1024, 1032, 1053, 1059, 1068, 1077, 1098, 1102, 1113, 1116, 1131, 1153, 1167, 1174, 1186, 1195, 1213, 1229, 1232, 1246, 1251, 1257, 1270, 1288, 1296, 1299, 1305, 1306, 1313, 1315, 1335, 1339, 1344, 1351, 1365, 1374, 1377, 1381, 1384, 1387, 1388, 1394, 1396, 1400, 1409, 1413, 1431, 1477, 1485, 1486, 1488, 1490, 1494, 1494, 1496, 1500, 1504, 1506, 1515, 1524, 1530, 2998, 3007, 3010, 3012, 3017, 3018, 3020, 3025, 3026, 3028, 3035, 3040, 3044, 3047, 3048, 3050, 3057, 3061, 3065, 3068, 3072, 3076, 3077, 3078, 3081, 3083, 3090, 3094, 3112, 3530, 3835
Zero-point energy: 292.2 kcal/mol
Entropy at 298.15 K (vibrations below 60 cm^-1 counted as 60): 568.8 J/(mol K)
Rotational constants (GHz): 0.716, 0.186, 0.163

O[C@@H]1CCCC[C@@H](CC[C@@]23CCCC[C@H]2CCC3)N1, C17H31NO:

Vibrational wavenumbers, cm⁻¹: 16, 36, 49, 85, 119, 127, 143, 174, 182, 209, 224, 237, 279, 305, 313, 314, 335, 355, 372, 390, 423, 433, 458, 485, 490, 511, 522, 538, 591, 630, 659, 683, 738, 767, 778, 794, 826, 848, 855, 861, 870, 882, 890, 913, 932, 945, 956, 972, 984, 992, 1014, 1019, 1031, 1048, 1055, 1073, 1080, 1088, 1096, 1108, 1111, 1123, 1135, 1139, 1154, 1170, 1192, 1196, 1212, 1224, 1234, 1241, 1248, 1262, 1270, 1287, 1289, 1295, 1300, 1303, 1319, 1325, 1332, 1337, 1353, 1360, 1364, 1372, 1374, 1380, 1382, 1385, 1387, 1392, 1399, 1403, 1410, 1413, 1430, 1475, 1480, 1487, 1488, 1492, 1494, 1496, 1501, 1503, 1504, 1507, 1513, 1522, 1530, 2967, 2985, 3011, 3014, 3017, 3018, 3022, 3024, 3026, 3027, 3036, 3037, 3038, 3043, 3046, 3059, 3063, 3064, 3066, 3071, 3071, 3073, 3077, 3082, 3084, 3087, 3093, 3095, 3112, 3552, 3832
Zero-point energy: 292.2 kcal/mol
Entropy at 298.15 K (vibrations below 60 cm^-1 counted as 60): 566.0 J/(mol K)
Rotational constants (GHz): 0.644, 0.193, 0.192

O[C@@H]1CCCC[C@@H](CC[C@]23CCCC[C@H]2CCC3)N1, C17H31NO:

Vibrational wavenumbers, cm⁻¹: 20, 31, 64, 76, 102, 105, 155, 162, 170, 180, 212, 223, 273, 290, 305, 322, 332, 359, 365, 386, 396, 439, 458, 479, 488, 508, 525, 583, 602, 636, 656, 707, 730, 770, 794, 799, 805, 835, 846, 861, 879, 892, 896, 915, 930, 942, 946, 978, 1003, 1011, 1014, 1024, 1046, 1049, 1056, 1057, 1068, 1074, 1094, 1100, 1110, 1114, 1130, 1150, 1166, 1172, 1189, 1197, 1215, 1230, 1240, 1246, 1261, 1265, 1277, 1290, 1291, 1302, 1310, 1313, 1316, 1326, 1330, 1342, 1351, 1357, 1368, 1371, 1372, 1374, 1386, 1390, 1394, 1394, 1401, 1403, 1410, 1420, 1427, 1477, 1484, 1486, 1490, 1491, 1493, 1494, 1496, 1500, 1501, 1508, 1512, 1524, 1525, 2938, 2998, 3005, 3008, 3011, 3016, 3021, 3022, 3025, 3027, 3027, 3028, 3036, 3053, 3054, 3061, 3064, 3064, 3072, 3072, 3072, 3075, 3079, 3080, 3082, 3084, 3091, 3093, 3112, 3542, 3816
Zero-point energy: 292.1 kcal/mol
Entropy at 298.15 K (vibrations below 60 cm^-1 counted as 60): 573.0 J/(mol K)
Rotational constants (GHz): 0.735, 0.171, 0.155